**Enthalpies of isomers (calculated, gas phase, 298.15 K)**

C13H14O3 (±0.7 kcal/mol)

isomer: enthalpy above the lowest of these (kcal/mol)
CC(=O)OCC(=O)/C=C/c1ccc(C)cc1: 0.0
CC(=O)O/C=C/C(=O)Cc1ccc(C)cc1: 1.6
COC(=O)CC(=O)/C=C/Cc1ccccc1: 6.8
CC(=O)CCC(=O)/C=C/Oc1ccccc1: 16.3
COC(=O)C=C=CCc1ccc(OC)cc1: 40.8
C#C[C@@H](O)CC(=O)Cc1ccc(OC)cc1: 52.1

C7H15ClN2O (±0.5 kcal/mol)

CC(=O)N[C@@H](Cl)CCN(C)C: 0.0
CO[C@@H]1CCN[C@](Cl)(CN)C1: 8.4

C13H22NOPSi (±0.7 kcal/mol)

Cc1cc([Si](C)(C)CP(C)C)ccc1/C=N/O: 0.0
C[P@@](COC/C=C/[Si](C)(C)C)c1ccncc1: 1.4

C4H8O4 (±0.4 kcal/mol)

CC(O)(O)CC(=O)O: 0.0
COC(=O)CC(O)O: 15.4
CO[C@@H](O)CC(=O)O: 15.9
COCC(=O)OCO: 33.6
COCC(O)(O)C=O: 42.7
O=C(O)CCCOO: 71.7
CCOC(=O)COO: 81.1
OCC[C@@H]1OCOO1: 97.7

C9H5N7O (±0.7 kcal/mol)

O=C(c1nncc2ncnnc12)n1cccn1: 0.0
C(=N\c1cnc2ncnnc2n1)/c1ccno1: 5.8
c1cnc2c(/N=N/c3conn3)cncc2n1: 15.4

C10H20N2 (±0.2 kcal/mol)

C1CC[C@@H]2CCNCN[C@H]2CC1: 0.0
C1CC[C@@H]2CCNCN[C@@H]2CC1: 0.4

C10H13NO3Si (±0.2 kcal/mol)

COc1ccc(CC(=O)O/N=C\[SiH3])cc1: 0.0
COc1ccc(CC(=O)O/N=C/[SiH3])cc1: 0.2

C11H12O3 (±0.6 kcal/mol)

Cc1ccc(/C=C/[C@@H](O)C(=O)O)cc1: 0.0
Cc1ccc([C@@H](O)/C=C/C(=O)O)cc1: 1.1
O=C(O)/C=C/[C@@H](O)Cc1ccccc1: 1.2
COC(=O)/C=C/[C@@H](O)c1ccccc1: 13.6
COc1ccc([C@@H](O)/C=C/C=O)cc1: 33.7